## Proton affinities (calculated, gas phase, 298.15 K, ±0.5 kcal/mol)

### C#CC1CCCNCC1

ion formed: atom | proton affinity (kcal/mol)
C#CC1CCC[NH2+]CC1: N | 228.5

### OCc1cncc(F)c1

OCc1c[nH+]cc(F)c1: N | 220.5
[OH2+]Cc1cncc(F)c1: O | 181.5